Computed bonds broken and formed (isolated molecules, 298.15 K, bond dissociation enthalpies in kJ/mol, machine-learned potential, ±2 kJ/mol)

N#CCSSCC=O + methane (C) -> acetonitrile (CC#N) + CSSCC=O; broken C-C in N#CCSSCC=O 468.8, C-H in methane (C) 438.0; formed C-C in acetonitrile (CC#N) 511.7, C-H in CSSCC=O 401.6; ΔH 906.8 - 913.3 = -6.5 kJ/mol

O=CCSSCCF + chloromethane (CCl) -> methane (C) + O=CC(Cl)SSCCF; broken H-C in O=CCSSCCF 356.8, C-Cl in chloromethane (CCl) 349.7; formed H-C in methane (C) 438.0, C-Cl in O=CC(Cl)SSCCF 275.8; ΔH 706.5 - 713.8 = -7.3 kJ/mol